**Conformers (calculated, gas phase, atoms numbered as in the SMILES, hydrogens last, ±0.4 kJ/mol)**

O=C(O)C1C=C1:

conformer: shape | energy above the lowest (kJ/mol)
- 1: O1-C2-O3-H7 0°; O1-C2-C4-C5 29° | 0.00
- 2: O1-C2-O3-H7 -180°; O1-C2-C4-C5 -151° | 15.71
- 3: O1-C2-O3-H7 0°; O1-C2-C4-C5 -124° | 21.51

10
O=C(O)C1C=C1 conformer 1, 0.00 kJ/mol
O -1.2656 1.3131 -0.1630
C -0.9276 0.2983 0.3901
O -1.6738 -0.2938 1.3472
C 0.3266 -0.4577 0.1294
C 1.5288 0.3156 -0.3469
C 0.9269 -0.3744 -1.2500
H -2.4584 0.2585 1.4526
H 0.4490 -1.3505 0.7301
H 2.2909 0.9985 -0.0284
H 0.8031 -0.7076 -2.2611

10
O=C(O)C1C=C1 conformer 2, 15.71 kJ/mol
O 0.7388 1.7946 -1.5352
C 0.0949 1.0489 -0.8527
O -1.2477 1.1810 -0.7601
C 0.7038 -0.0647 -0.0612
C -0.0821 -1.3175 0.2384
C 0.0803 -0.5147 1.2369
H -1.5890 0.4986 -0.1713
H 1.7775 -0.1145 -0.1947
H -0.4379 -2.2415 -0.1749
H -0.0385 -0.2702 2.2749

10
O=C(O)C1C=C1 conformer 3, 21.51 kJ/mol
O -1.6241 0.2378 1.3352
C -1.0615 0.2702 0.2718
O -1.3880 1.1587 -0.6916
C 0.0501 -0.6437 -0.1502
C 1.3666 -0.0821 -0.5923
C 1.3480 -0.5981 0.5956
H -2.1073 1.6930 -0.3309
H -0.3126 -1.5833 -0.5589
H 1.8900 0.4046 -1.3921
H 1.8388 -0.8571 1.5133

Fc1sncc1OC(F)F:

- 1: C5-C6-O7-C8 -1°; C6-O7-C8-F9 -59° | 0.00
- 2: C5-C6-O7-C8 79°; C6-O7-C8-F9 170° | 1.83
- 3: C5-C6-O7-C8 180°; C6-O7-C8-F9 -59° | 3.78

12
Fc1sncc1OC(F)F conformer 1, 0.00 kJ/mol
F -2.0011 -1.7605 1.0984
C -0.7396 -1.5620 0.7601
S 0.4898 -2.7256 0.9656
N 1.6679 -1.7585 0.3436
C 1.1666 -0.5926 -0.0133
C -0.2248 -0.4259 0.2063
O -1.0408 0.6490 -0.0528
C -0.4777 1.7648 -0.5876
F 0.4880 2.2597 0.2125
F 0.1089 1.4999 -1.7725
H 1.8232 0.1488 -0.4395
H -1.2602 2.5028 -0.7208

12
Fc1sncc1OC(F)F conformer 2, 1.83 kJ/mol
F 1.9309 -0.4141 -1.7109
C 1.4803 -0.6463 -0.4929
S 2.4600 -1.2017 0.7880
N 1.2209 -1.2332 1.8795
C 0.1007 -0.8471 1.3057
C 0.1918 -0.4950 -0.0634
O -0.8481 -0.1305 -0.8816
C -1.2588 1.1698 -0.7187
F -2.1048 1.4294 -1.7101
F -1.9300 1.3056 0.4448
H -0.8113 -0.8152 1.8833
H -0.4316 1.8784 -0.7236

12
Fc1sncc1OC(F)F conformer 3, 3.78 kJ/mol
F -0.1682 -2.0363 0.6282
C -0.0903 -0.7884 1.0515
S -0.1152 -0.4147 2.7229
N 0.0087 1.2107 2.4926
C 0.0672 1.4720 1.2060
C 0.0153 0.3647 0.3237
O 0.0746 0.6034 -1.0273
C 0.0293 -0.4405 -1.9021
F 1.0454 -1.2964 -1.6936
F -1.1111 -1.1402 -1.7680
H 0.1507 2.4952 0.8695
H 0.0938 -0.0294 -2.9034